**Bond dissociation enthalpy by substituent (calculated, isolated molecules, 298.15 K, ±0.02 eV)**

substituent: molecule; product; bond dissociation enthalpy (eV)
- H: CCCCP(C)(C)=O; [CH2]C + [CH2]CP(C)(C)=O; 3.808
- chloro: CP(C)(=O)CCCCCl; [CH2]CP(C)(C)=O + [CH2]CCl; 3.841
- cyclopropyl: CP(C)(=O)CCCCC1CC1; [CH2]CP(C)(C)=O + [CH2]CC1CC1; 3.844
- formyl: CP(C)(=O)CCCCC=O; [CH2]CP(C)(C)=O + [CH2]CC=O; 3.849
- ethynyl: C#CCCCCP(C)(C)=O; C#CC[CH2] + [CH2]CP(C)(C)=O; 3.883
- amino: CP(C)(=O)CCCCN; [CH2]CP(C)(C)=O + [CH2]CN; 3.888
- acetyl: CC(=O)CCCCP(C)(C)=O; [CH2]CC(C)=O + [CH2]CP(C)(C)=O; 3.942
- carbamoyl: CP(C)(=O)CCCCC(N)=O; [CH2]CP(C)(C)=O + [CH2]CC(N)=O; 3.980

- 2-hydroxyethyl: NCc1cccc(CCO)c1; NCc1[c]ccc(CCO)c1 + [H]; 4.886
- 4-aminophenyl: NCc1cccc(-c2ccc(N)cc2)c1; NCc1[c]ccc(-c2ccc(N)cc2)c1 + [H]; 4.888
- vinyl: C=Cc1cccc(CN)c1; C=Cc1cc[c]c(CN)c1 + [H]; 4.889
- 4-methoxyphenyl: COc1ccc(-c2cccc(CN)c2)cc1; COc1ccc(-c2cc[c]c(CN)c2)cc1 + [H]; 4.891
- difluoromethyl: NCc1cccc(C(F)F)c1; NCc1[c]ccc(C(F)F)c1 + [H]; 4.895
- cyano: N#Cc1cccc(CN)c1; N#Cc1cc[c]c(CN)c1 + [H]; 4.897
- carboxy: NCc1cccc(C(=O)O)c1; NCc1[c]ccc(C(=O)O)c1 + [H]; 4.898
- nitro: NCc1cccc([N+](=O)[O-])c1; NCc1[c]ccc([N+](=O)[O-])c1 + [H]; 4.904
- acetoxy: CC(=O)Oc1cccc(CN)c1; CC(=O)Oc1cc[c]c(CN)c1 + [H]; 4.909
- acetamido: CC(=O)Nc1cccc(CN)c1; CC(=O)Nc1cc[c]c(CN)c1 + [H]; 4.911
- phosphonooxy: NCc1cccc(OP(=O)(O)O)c1; NCc1[c]ccc(OP(=O)(O)O)c1 + [H]; 4.915
- hydroxy: NCc1cccc(O)c1; NCc1[c]ccc(O)c1 + [H]; 4.925